**Enthalpies of isomers, computed (isolated molecules, 298.15 K)**

**C8H10N2O2 (±2 kJ/mol)**

isomer: ΔH relative to the lowest isomer listed (kJ/mol)
COc1cccnc1NC(C)=O: 50.2
NC(=O)COc1cccc(N)c1: 19.4
NCOc1cccc(C(N)=O)c1: 17.0
NC(=O)c1cccnc1CCO: 6.9
NC(=O)CNc1cccc(O)c1: 0.0

**C10H19N3 (±1 kJ/mol)**

C1C[C@@H]2CC[C@@H]3NCN[C@H]3N[C@@H]2C1: 16.5
C1C[C@@H]2CC[C@H]3NCN[C@@H]3N[C@@H]2C1: 7.0
C1C[C@@H]2CC[C@@H]3NCN[C@@H]3N[C@@H]2C1: 1.8
C1C[C@@H]2CC[C@@H]3NCN[C@@H]3N[C@H]2C1: 0.0

**C12H14O2 (±3 kJ/mol)**

CC(=O)C/C(C)=C\Oc1ccccc1: 110.3
COc1ccc(/C=C(\C)C(C)=O)cc1: 107.8
CC(=O)C/C=C(/C)Oc1ccccc1: 103.9
CC(=O)CC/C(O)=C/c1ccccc1: 53.2
C/C(=C\CC(=O)O)Cc1ccccc1: 15.9
C/C(=C/c1ccc(C)cc1)CC(=O)O: 0.0

**C11H16 (±2 kJ/mol)**

C=CC[C@@H]1C=C(C2CCC2)C1: 133.8
C=C(C)C1=C[C@@H](C2CCC2)C1: 104.0
C#C[C@@H]1CCC=C[C@H]1C(C)C: 49.5
C=CC[C@@H]1CCC=C[C@H]1C=C: 9.5
C=C[C@@H]1C=CCC[C@H]1C(=C)C: 0.0